Electron affinities of radicals, computed (isolated molecules, 298.15 K, machine-learned potential, ±2 kJ/mol)

radical	anion	electron affinity (kJ/mol)
CC(C)[C]1CCCCC1=O	CC(C)[C-]1CCCCC1=O	152.3
CC(C)C1C[CH]C(=O)CC1	CC(C)C1C[CH-]C(=O)CC1	155.2
CC(C)C1CCC[CH]C1=O	CC(C)C1CCC[CH-]C1=O	161.3
C[C]1CC(C=O)CCC1=O	C[C-]1CC(C=O)CCC1=O	171.4
CC(C)C1C[CH]C(=O)C(c2ccccc2)C1	CC(C)C1C[CH-]C(=O)C(c2ccccc2)C1	181.4
CC1CC(C=O)C[CH]C1=O	CC1CC(C=O)C[CH-]C1=O	185.1
CC(C)C1CCC(=O)[C](c2ccccc2)C1	CC(C)C1CCC(=O)[C-](c2ccccc2)C1	194.7
CC1C[C](C=O)CCC1=O	CC1C[C-](C=O)CCC1=O	195.0